# Isomers of C9H20N2 (calculated, isolated molecules, 298.15 K, ±0.9 kJ/mol)

{"isomer": "CN(C)[C@H]1CC[C@H](N(C)C)C1", "enthalpy_above_the_lowest_of_these_kj_per_mol": 0.0}
{"isomer": "CN(C)[C@H]1CC[C@@H](N(C)C)C1", "enthalpy_above_the_lowest_of_these_kj_per_mol": 1.4}